Isomers (calculated, gas phase, 298.15 K)

C3H7NO2 (±0.7 kJ/mol):

isomer: enthalpy above the lowest of these (kJ/mol)
OCC/C=N/O: 0
OCC/C=N\O: 7

C17H28BrN3O (±1.3 kJ/mol):

NC[C@H]1C[C@H]([C@H](Br)CCc2ccncc2)CC[C@@H](CO)CN1: 0
NC[C@H]1C[C@H]([C@@H](Br)CCc2ccncc2)CC[C@H](CO)CN1: 6
NC[C@H]1C[C@H]([C@H](Br)CCc2ccncc2)CC[C@H](CO)CN1: 13
NC[C@H]1C[C@H]([C@@H](Br)CCc2ccncc2)CC[C@@H](CO)CN1: 18

C6H13NOSi (±0.8 kJ/mol):

CN(C)/C=C/C(=O)C[SiH3]: 0
CN(C)/C=C\C(=O)C[SiH3]: 21

C12H15NO2S (±3 kJ/mol):

CC(C)c1cc2cccc(S(C)(=O)=O)c2[nH]1: 0
CC(=O)NCC(=S)OCc1ccc(C)cc1: 12
CC(=O)NCC(=S)OCCc1ccccc1: 18
NC[C@H]1O[C@@H](C(=O)c2ccccc2)CCS1: 70

C9H14O3 (±0.9 kJ/mol):

CC(=O)[C@H]1C[C@H](C(C)C)OC1=O: 0
CC(=O)[C@H]1C[C@@H](C(C)C)OC1=O: 2

C9H12O (±1.9 kJ/mol):

COCc1ccc(C)cc1: 0
C=C/C=C(\CC)C(=O)C=C: 108
C=C(C)CC=C=CC(C)=O: 149
CC#CC/C=C/CC(C)=O: 163
C#CC/C=C/C(=O)CCC: 173
C=C(/C=C/C#CC)CCO: 206
C=CC/C=C/C=C/[C@H]1CO1: 230
C#C[C@H]1CO[C@@H](C2CC2)C1: 241
CC#CC1=C[C@H](CCO)C1: 253
C=CCOC/C=C\C#CC: 270
C#CC/C=C\O[C@H](C)C=C: 272
CC#C[C@H]1O[C@@H]1C1CCC1: 297

C7H13NO (±0.8 kJ/mol):

C=C(CN)CO/C=C/C: 0
C=C(CN)CO/C=C\C: 1

C10H14O2 (±0.9 kJ/mol):

O=C(/C=C(\O)C1CC1)CC1CC1: 0
O=C(/C=C(/O)C1CC1)CC1CC1: 54